Computed conformers (gas phase, atoms numbered as in the SMILES, hydrogens last, ±0.004 eV):

C1CC[C@@H]2OCCCC[C@@H]3CNCC[C@@]32NC1

conformer	shape	relative energy (eV)
1	C9 on C10 axial; N16 on C15 axial; C4 on C15 equatorial	0.000
2	C9 on C10 axial; N16 on C15 axial; C4 on C15 equatorial	0.020
3	C9 on C10 axial; N16 on C15 axial; C4 on C15 equatorial	0.080

C1CC[C@@H]2OCCCC[C@H]3CNCC[C@@]32NC1

conformer	shape	relative energy (eV)
1	C9 on C10 equatorial; N16 on C15 axial; C4 on C15 equatorial	0.000
2	C9 on C10 equatorial; N16 on C15 axial; C4 on C15 equatorial	0.112
3	differs in other angles	0.187
4	differs in other angles	0.209
5	differs in other angles	0.331

C1CC[C@@H]2OCN[C@@H]2SC1

conformer	shape	relative energy (eV)
1	differs in other angles	0.000
2	differs in other angles	0.077
3	differs in other angles	0.100
4	differs in other angles	0.127
5	differs in other angles	0.142

C1CC[C@@H]2OCN[C@H]2SC1

conformer	shape	relative energy (eV)
1	differs in other angles	0.000
2	differs in other angles	0.059
3	differs in other angles	0.083
4	differs in other angles	0.190

C1CC[C@@H]2OCNC[C@@H]2OC1

conformer	shape	relative energy (eV)
1	C3 on C4 equatorial; O10 on C9 axial	0.000
2	C3 on C4 axial; O10 on C9 equatorial	0.071
3	differs in other angles	0.263
4	differs in other angles	0.266
5	C3 on C4 equatorial; O10 on C9 axial	0.285

C1CC[C@@H]2OCNC[C@H]2OC1

conformer	shape	relative energy (eV)
1	C3 on C4 equatorial; O10 on C9 equatorial	0.000
2	C3 on C4 equatorial; O10 on C9 equatorial	0.139
3	C3 on C4 equatorial; O10 on C9 equatorial	0.209
4	C3 on C4 equatorial; O10 on C9 equatorial	0.218
5	differs in other angles	0.242